Molecules heated until they break, 1.5 ps at each temperature, calculated:

| SMILES | first breaks at (K) | bonds broken | pieces |
| --- | --- | --- | --- |
| O=C(CSSc1ccccc1)OF | 3200 | C–C, F–O and S–S | C6H5S, CH2S, CO2 (carbon dioxide) and F |
| FC(F)(OBr)C12C3C4C1C1(C(F)(F)OBr)C2C3C41C(F)(F)OBr | 4000 | 3 Br–O, 10 C–C, C–F and 2 C–H | C4H4, C4HF, 2 CF2O, CFO and 3 Br |
| CC(C)(N)C(=O)C(C)(C)[SiH2][SiH3] | 2500 | Si–Si | C7H16NOSi and H3Si |
| CC12CC(C34CC(Cl)(C3)C4)(C1)C2 | 3200 | 3 C–C, C–Cl and C–H | C11H14 and HCl (hydrogen chloride) |
| O=C(NO)OC(=O)[SiH]1O[SiH2]O[SiH](C(=O)OC(=O)NO)O1 | 2500 | 2 C–O and 2 C–Si | C2H8N2O9Si3 and 2 CO |
| O=C(N[SiH3])C12C3(C(=O)N[SiH3])C4(C(=O)N[SiH3])C1(C(=O)N[SiH3])C1(C(=O)N[SiH3])C2(C(=O)N[SiH3])C3(C(=O)N[SiH3])C41C(=O)N[SiH3] | 3200 | 4 C–C, N–H, 2 N–Si and Si–H | C16H30N8O8Si8 and H2 |
| C=C[SiH]1O[SiH2]O[Si](C=C)(C=C)O1 | none up to 4000 | none | C6H12O3Si3 |
| ONOCC12CC3CC(P)(CC(C#Cc4ccccc4)(C3)C1)C2 | 3200 | C–C, C–O, C–P and N–O | C19H20, HNO, H2P and HO |

* * *

| SMILES | first breaks at (K) | bonds broken | pieces |
| --- | --- | --- | --- |
| CC(C)(C)C12CC(C3COC(C45CC(C(C)(C)C)(C4)C5)COC(C45CC(C(C)(C)C)(C4)C5)CO3)(C1)C2 | 4000 | 15 C–C, 3 C–H and 3 C–O | C7H8O, C6H9, C6H8O, C5H7, C3H4 and 6 other small pieces |
| CC(C)(SS[SiH3])S[SiH](Br)[SiH](N)C(=O)N/N=N/O | 2500 | C–Si, N–N and N–O | C3H13BrNS3Si3, CHNO, N2 and HO |
| Sc1cc(S)c(S)c(S)c1 | none up to 4000 | none | C6H6S4 |
| ONNNNN[SiH]([SiH3])NNNNNO | 2500 | 2 N–N | Si2H12N7O, H2NO and H2N2 |
| CBc1ccc2c(c1)C1c3ccc(C(=O)O)cc3C2c2ccc(OOCC(=O)O)cc21 | 1800 | O–O | C22H16BO3 and C2H3O3 |
| Cc1cc(OOC(=O)NC(=O)O)c(C2CC2)c([SiH2]C(F)(F)F)c1 | 3200 | C–F, C–Si and O–O | C12H14FNO5Si and CF2 |
| C=COC(=O)c1ccc(N=NS(=O)(=O)SSF)cc1 | 1000 | C–N, N–S and S–S | C9H7O2, SO2 (sulfur dioxide), S2F and N2 |
| CC(C)(C)CC#C[SiH]1O[Si](C#CCC(C)(C)C)(C#CCC(C)(C)C)O[Si](C#CCC(C)(C)C)(C#CCC(C)(C)C)O1 | 2500 | C–C | C34H53O3Si3 and CH3 |
| CC(C)(C)C1COC(OF)COC(C(C)(C)C(=O)Cl)CO1 | 2500 | C–C and F–O | C14H24ClO5 and F |
| C=CC12CC(P[Si](C=O)(N=[N+]=[N-])NNC[SiH2]OC)(C1)C2 | 4000 | 3 C–C, 4 C–H, C–P, C–Si, N=N, N–Si and P–Si | C7H8P, C2H8N2OSi, CHO, SiN, N2 and 2 other small pieces |
| N#C[SiH](C=CBC(=O)OC12CC3CC(CC(C3)C1)C2)[SiH2]NNC#CN | 3200 | B–C, C–O, N–N and Si–Si | C13H19BNOSi, C2H3N2, SiH3N and CO |
| [SiH3]C1COC([SiH3])COC([SiH3])CO1 | 3200 | C–C and 3 C–O | C2H6OSi, C2H6Si, CH4OSi and CH2O |

* * *

| SMILES | first breaks at (K) | bonds broken | pieces |
| --- | --- | --- | --- |
| [N-]=[N+]=N/C=C/SC(F)(F)c1ccc2c(c1)C1(C(F)(F)S/C=C/N=[N+]=[N-])c3ccccc3C2c2ccccc21 | 2500 | C=C, C–S and 2 N=N | C24H14F4NS, CHS, CHN and 2 N2 |
| ONC(F)(F)[SiH]([SiH](C(F)(F)NO)C(F)(F)NO)C(F)(F)NO | 2500 | 3 C–F, C–Si and N–H | C3H7F6N3O3Si2, CH2FNO, F and H |
| SS/C=C/[SiH2]C12CC3CC([SiH2]/C=C/SS)(C1)CC([SiH2]/C=C/SS)(C3)C2 | 4000 | C=C, C–C, 3 C–H, 2 C–Si, Si–H and S–S | C14H19S3Si2, C2H5S2Si, H2S (hydrogen sulfide) and 2 H |
| O=C(/C=C/Br)c1ccc(C2CC2)c2ccccc12 | none up to 4000 | none | C16H13BrO |
| FC(F)(F)C(F)(F)c1ccc(C(F)(F)C(F)(F)F)s1 | 4000 | C–C | C7H2F7S and CF3 |
| COOC(=O)[SiH2][SiH2]c1ccc(C23CC(OC)(C2)C3)cc1 | 1800 | C–Si and O–O | C12H17OSi2, CH3O and CO2 (carbon dioxide) |
| O=S(=O)(SC1CC1)SC1CC1 | 2500 | 2 C–C and 2 S–S | 2 C3H5S and SO2 |
| O=C(OSSNO)[PH]1=N[PH2]=N[PH](C(=O)OSSNO)=N1 | 1800 | 2 C–P and 2 O–S | P3H4N3, 2 H2NS2O and 2 CO2 |
| Nc1cc(C23CC([SiH3])(C2)C3)cc(C23CC(C2)C3)c1[SiH2][N+](=O)[O-] | 2500 | N=O, N–Si and Si–H | C16H21NOSi2, NO and H |
| CONC(=O)S[PH]1=NP(N=NBO)(NC#N)=N[PH](SSSS[SiH3])=N1 | 2500 | B–N and 2 N–P | C2H9N4O2P3S5Si, CH3BN2O and N2 |
| N#CC=C[Si]([SiH3])(C=CC#N)C=CC#N | 4000 | C–C and C–Si | C7H7N3Si2 and C2H2 |
| O=C(O[SiH2]Cl)[Si]1(C(=O)O[SiH2]Cl)O[Si](C(=O)O[SiH2]Cl)(C(=O)O[SiH2]Cl)O[Si](C(=O)O[SiH2]Cl)(C(=O)O[SiH2]Cl)O1 | 2500 | C–O and C–Si | C5H12Cl6O14Si9 and CO (carbon monoxide) |